## Computed geometry (isolated molecules, Å, at the energy minimum)

38
C14H18ClN3O2
C -2.03 1.48 -1.38
C -0.52 1.80 -1.51
H -2.56 2.23 -3.34
C 2.19 -4.45 1.46
H 1.16 -4.72 1.65
H -3.38 0.71 -2.92
H 0.60 -2.23 2.00
H -1.49 0.96 1.18
H -1.20 0.54 -4.47
C 3.11 -5.40 1.24
H -1.30 -0.54 -3.07
H -0.20 0.88 2.90
H 2.10 1.17 2.23
C 2.18 -0.86 1.68
H 2.83 -6.44 1.25
N -0.11 1.23 -2.81
C -2.83 2.47 -0.56
N 1.55 -2.08 1.71
C 2.50 -3.03 1.46
C 0.79 0.87 0.62
N 3.68 -2.48 1.25
H 4.13 -5.13 1.04
H -3.87 2.13 -0.50
O -2.20 1.49 1.58
C 0.24 1.29 -0.37
H -2.12 0.52 -0.87
Cl -2.90 4.08 -1.35
H -2.96 3.35 1.39
C -2.29 2.69 0.85
H 0.70 0.64 -2.71
C -1.25 0.51 -3.39
H -0.39 2.89 -1.55
C -2.45 1.27 -2.83
O 0.41 0.13 2.85
C 3.48 -1.13 1.39
H -1.32 3.19 0.78
H 4.29 -0.43 1.27
C 1.41 0.40 1.87

Structure: C=Cc1ncc([C@H](O)C#C[C@H]2NCC[C@@H]2[C@H](Cl)CO)[nH]1